# Calculated reaction energies (gas phase, 298.15 K, ±0.6 kcal/mol)

| reaction | type | ΔH (kcal/mol) |
| --- | --- | --- |
| C#CC(C)N=[N+]=[N-] + ClCl ⇌ C#CC(CCl)N=[N+]=[N-] + Cl | chlorination of a saturated carbon | -26.2 |
| C#CC(C)N=[N+]=[N-] + C ⇌ C#C + CC(C)N=[N+]=[N-] | exchange of groups with methane | 3.1 |
| C#CC(C)N=[N+]=[N-] + ClCl ⇌ C#CC(C)(Cl)N=[N+]=[N-] + Cl | chlorination of a saturated carbon | -28.9 |
| C#CC(C)N=[N+]=[N-] + [H][H] ⇌ C=CC(C)N=[N+]=[N-] | hydrogenation of the C#C bond to C=C | -43.2 |
| C#CC(C)N=[N+]=[N-] + [H][H] ⇌ C#CC(C)N + N#N | reduction of the azide with hydrogen | -77.8 |
| C#CC(C)N=[N+]=[N-] + C#C ⇌ C#CC(C)n1ccnn1 | addition of acetylene to the azide | -65.2 |
| C=CC(C)N=[N+]=[N-] + C=CC=C ⇌ CC(N=[N+]=[N-])C1CC=CCC1 | Diels-Alder reaction with 1,3-butadiene | -39.6 |
| C=CC(C)N=[N+]=[N-] + Br ⇌ CC(CCBr)N=[N+]=[N-] | addition of hydrogen bromide to the C=C bond | -18.1 |
| C=CC(C)N=[N+]=[N-] + C#C ⇌ C=CC(C)n1ccnn1 | addition of acetylene to the azide | -64.9 |
| C=CC(C)N=[N+]=[N-] + [H][H] ⇌ CCC(C)N=[N+]=[N-] | hydrogenation of the C=C bond | -31.0 |
| C=CC(C)N=[N+]=[N-] + O ⇌ CC(O)C(C)N=[N+]=[N-] | addition of water to the C=C bond | -13.8 |
| C=CC(C)N=[N+]=[N-] + [H][H] ⇌ C=CC(C)N + N#N | reduction of the azide with hydrogen | -75.8 |
| C=CC(C)N=[N+]=[N-] + O ⇌ CC(CCO)N=[N+]=[N-] | addition of water to the C=C bond | -9.7 |
| C=CC(C)N=[N+]=[N-] + ClCl ⇌ C=CC(CCl)N=[N+]=[N-] + Cl | chlorination of a saturated carbon | -26.7 |
| C=CCCCN=[N+]=[N-] + C#C ⇌ C=CCCCn1ccnn1 | addition of acetylene to the azide | -67.0 |
| C=CCCCN=[N+]=[N-] + C ⇌ C=CCCC + CN=[N+]=[N-] | exchange of groups with methane | 5.2 |
| C=CCCCN=[N+]=[N-] + O ⇌ [N-]=[N+]=NCCCCCO | addition of water to the C=C bond | -8.0 |
| C=CCCCN=[N+]=[N-] + [H][H] ⇌ CCCCCN=[N+]=[N-] | hydrogenation of the C=C bond | -29.8 |
| C=CCCCN=[N+]=[N-] + O ⇌ CC(O)CCCN=[N+]=[N-] | addition of water to the C=C bond | -11.9 |
| C=CCCCN=[N+]=[N-] + C ⇌ C=CC + CCCN=[N+]=[N-] | exchange of groups with methane | 2.8 |
| C=CCCCN=[N+]=[N-] + ClCl ⇌ C=CCCC(Cl)N=[N+]=[N-] + Cl | chlorination of a saturated carbon | -31.0 |
| C=CCCCN=[N+]=[N-] + Cl ⇌ CC(Cl)CCCN=[N+]=[N-] | addition of hydrogen chloride to the C=C bond | -17.9 |
| CC#CC(C)N=[N+]=[N-] + ClCl ⇌ CC#CC(C)(Cl)N=[N+]=[N-] + Cl | chlorination of a saturated carbon | -29.6 |
| CC#CC(C)N=[N+]=[N-] + [H][H] ⇌ CC=CC(C)N=[N+]=[N-] | hydrogenation of the C#C bond to C=C | -41.2 |
| CC#CC(C)N=[N+]=[N-] + ClCl ⇌ CC(C#CCCl)N=[N+]=[N-] + Cl | chlorination of a saturated carbon | -23.6 |
| CC#CC(C)N=[N+]=[N-] + [H][H] ⇌ CC#CC(C)N + N#N | reduction of the azide with hydrogen | -76.9 |
| CC#CC(C)N=[N+]=[N-] + C#C ⇌ CC#CC(C)n1ccnn1 | addition of acetylene to the azide | -65.4 |
| CC#CC(C)N=[N+]=[N-] + C ⇌ C#CC + CC(C)N=[N+]=[N-] | exchange of groups with methane | 3.0 |
| CC(=O)CC(C)N=[N+]=[N-] + ClCl ⇌ CC(=O)CC(CCl)N=[N+]=[N-] + Cl | chlorination of a saturated carbon | -27.5 |
| CC(=O)CC(C)N=[N+]=[N-] + C#C ⇌ CC(=O)CC(C)n1ccnn1 | addition of acetylene to the azide | -66.9 |
| CC(=O)CC(C)N=[N+]=[N-] + C ⇌ CC(C)=O + CC(C)N=[N+]=[N-] | exchange of groups with methane | 2.2 |
| CC(=O)CC(C)N=[N+]=[N-] + O ⇌ CC(CC(C)(O)O)N=[N+]=[N-] | hydration of the carbonyl group | -6.6 |
| CC(=O)CC(C)N=[N+]=[N-] + [H][H] ⇌ CC(=O)CC(C)N + N#N | reduction of the azide with hydrogen | -77.3 |
| CC(=O)CC(C)N=[N+]=[N-] + CO ⇌ COC(C)(O)CC(C)N=[N+]=[N-] | addition of methanol to the carbonyl group | -10.6 |
| CC(=O)CC(C)N=[N+]=[N-] + C#N ⇌ CC(CC(C)(O)C#N)N=[N+]=[N-] | addition of hydrogen cyanide to the carbonyl group | -9.7 |
| CC(=O)CC(C)N=[N+]=[N-] + [H][H] ⇌ CC(O)CC(C)N=[N+]=[N-] | hydrogenation of the C=O bond | -14.8 |
| CC(=O)CCCN=[N+]=[N-] + [H][H] ⇌ CC(O)CCCN=[N+]=[N-] | hydrogenation of the C=O bond | -12.3 |
| CC(=O)CCCN=[N+]=[N-] + C ⇌ CC + [N-]=[N+]=NCCCC=O | exchange of groups with methane | 10.2 |
| CC(=O)CCCN=[N+]=[N-] + C ⇌ CC=O + CCCCN=[N+]=[N-] | exchange of groups with methane | 10.6 |
| CC(=O)CCCN=[N+]=[N-] + [H][H] ⇌ CC(=O)CCCN + N#N | reduction of the azide with hydrogen | -76.3 |
| CC(=O)CCCN=[N+]=[N-] + C#C ⇌ CC(=O)CCCn1ccnn1 | addition of acetylene to the azide | -67.7 |
| CC(=O)CCCN=[N+]=[N-] + C#N ⇌ CC(O)(C#N)CCCN=[N+]=[N-] | addition of hydrogen cyanide to the carbonyl group | -10.2 |
| CC(=O)CCCN=[N+]=[N-] + O ⇌ CC(O)(O)CCCN=[N+]=[N-] | hydration of the carbonyl group | -4.2 |
| CC(=O)CCCN=[N+]=[N-] + ClCl ⇌ [N-]=[N+]=NCCCC(=O)CCl + Cl | chlorination of a saturated carbon | -24.7 |
| CC(C)C(C)N=[N+]=[N-] + C ⇌ CC(C)N=[N+]=[N-] + CCC | exchange of groups with methane | 3.8 |
| CC(C)C(C)N=[N+]=[N-] + ClCl ⇌ CC(N=[N+]=[N-])C(C)(C)Cl + Cl | chlorination of a saturated carbon | -32.1 |
| CC(C)C(C)N=[N+]=[N-] + ClCl ⇌ CC(C)C(CCl)N=[N+]=[N-] + Cl | chlorination of a saturated carbon | -27.4 |
| CC(C)C(C)N=[N+]=[N-] + C#C ⇌ CC(C)C(C)n1ccnn1 | addition of acetylene to the azide | -66.0 |
| CC(C)C(C)N=[N+]=[N-] + [H][H] ⇌ CC(C)C(C)N + N#N | reduction of the azide with hydrogen | -74.9 |
| CC(C)C(C)N=[N+]=[N-] + C ⇌ CC(C)C + CCN=[N+]=[N-] | exchange of groups with methane | 5.4 |
| CC(C)CCN=[N+]=[N-] + ClCl ⇌ CC(CCl)CCN=[N+]=[N-] + Cl | chlorination of a saturated carbon | -29.3 |
| CC(C)CCN=[N+]=[N-] + C ⇌ CCC + CCCN=[N+]=[N-] | exchange of groups with methane | 4.2 |
| CC(C)CCN=[N+]=[N-] + C#C ⇌ CC(C)CCn1ccnn1 | addition of acetylene to the azide | -66.9 |
| CC(C)CCN=[N+]=[N-] + ClCl ⇌ CC(C)(Cl)CCN=[N+]=[N-] + Cl | chlorination of a saturated carbon | -32.6 |
| CC(C)CCN=[N+]=[N-] + [H][H] ⇌ CC(C)CCN + N#N | reduction of the azide with hydrogen | -75.2 |
| CC(C)CCN=[N+]=[N-] + C ⇌ CC(C)C + CCN=[N+]=[N-] | exchange of groups with methane | 2.4 |